Electron affinities of radicals (calculated, isolated molecules, 298.15 K, machine-learned potential, ±0.02 eV)

{"radical": "[CH2]C(=O)OCNCC#N", "anion": "[CH2-]C(=O)OCNCC#N", "electron_affinity_ev": 2.249}
{"radical": "CC(=O)OCN[CH]C#N", "anion": "CC(=O)OCN[CH-]C#N", "electron_affinity_ev": 1.392}
{"radical": "[CH2]C(=O)OCNCC(=O)O", "anion": "[CH2-]C(=O)OCNCC(=O)O", "electron_affinity_ev": 2.378}
{"radical": "CC(=O)OCN[CH]C(=O)O", "anion": "CC(=O)OCN[CH-]C(=O)O", "electron_affinity_ev": 1.389}
{"radical": "[CH2]C(=O)OCNCC1CC1", "anion": "[CH2-]C(=O)OCNCC1CC1", "electron_affinity_ev": 1.929}